Calculated isomers (gas phase, 298.15 K):

C10H11NO3 (±0.01 eV)

| isomer | ΔH relative to the lowest isomer listed (eV) |
| --- | --- |
| O/N=C(\C[C@@H]1CO1)Oc1ccccc1 | 0.000 |
| O/N=C(/C[C@@H]1CO1)Oc1ccccc1 | 0.000 |

C12H21NO2S2 (±0.012 eV)

| isomer | ΔH relative to the lowest isomer listed (eV) |
| --- | --- |
| CS(=O)(=O)[C@@]12CCCC[C@@H]1[C@@H]1SCCC[C@H]1N2 | 0.182 |
| CS(=O)(=O)[C@@]12CCCC[C@@H]1[C@H]1SCCC[C@H]1N2 | 0.095 |
| CS(=O)(=O)[C@@]12CCCC[C@@H]1[C@@H]1SCCC[C@@H]1N2 | 0.077 |
| CS(=O)(=O)[C@@]12CCCC[C@@H]1[C@H]1SCCC[C@@H]1N2 | 0.000 |

C11H16N4O2 (±0.012 eV)

| isomer | ΔH relative to the lowest isomer listed (eV) |
| --- | --- |
| C#C[C@H]1C[C@@H](O)[C@@H](CCc2nn[nH]n2)[C@@H](O)C1 | 0.135 |
| C#C[C@H]1C[C@@H](O)[C@@H](CCc2nn[nH]n2)[C@H](O)C1 | 0.092 |
| C#C[C@@H]1C[C@@H](O)[C@H](CCc2nn[nH]n2)[C@@H](O)C1 | 0.061 |
| C#C[C@@H]1C[C@@H](O)[C@@H](CCc2nn[nH]n2)[C@@H](O)C1 | 0.000 |

C10H10N2 (±0.02 eV)

| isomer | ΔH relative to the lowest isomer listed (eV) |
| --- | --- |
| C#CC[C@@H](C)C#Cc1c[nH]cn1 | 3.529 |
| C#CCC(=N)c1ccc(N)cc1 | 1.986 |
| Cc1ccc([C@@H]2N[C@H]2C#N)cc1 | 1.431 |
| C1=CCN(c2ccncc2)C=C1 | 1.340 |
| C=CC[C@@H](C#N)c1ccncc1 | 1.225 |
| N#Cc1cccc(/C=C/CN)c1 | 0.954 |
| c1ccc(Cc2ccn[nH]2)cc1 | 0.640 |
| c1ccc2[nH]c(C3CC3)nc2c1 | 0.571 |
| Cc1cc(-c2ccccc2)n[nH]1 | 0.388 |
| c1ccc(Cc2c[nH]cn2)cc1 | 0.170 |
| C=Cc1nc2ccc(C)cc2[nH]1 | 0.142 |
| NCc1ccc2ccccc2n1 | 0.000 |

C13H20BN5O5 (±0.015 eV)

| isomer | ΔH relative to the lowest isomer listed (eV) |
| --- | --- |
| CC[C@@H]1O[C@@H](B(O)O)C[C@H](C)[C@@H]1/C=N\c1nc([N+](=O)[O-])cnc1N | 0.096 |
| CC[C@@H]1O[C@@H](B(O)O)C[C@@H](C)[C@@H]1/C=N\c1nc([N+](=O)[O-])cnc1N | 0.040 |
| CC[C@@H]1O[C@@H](B(O)O)C[C@@H](C)[C@H]1/C=N/c1nc([N+](=O)[O-])cnc1N | 0.003 |
| CC[C@@H]1O[C@@H](B(O)O)C[C@H](C)[C@@H]1/C=N/c1nc([N+](=O)[O-])cnc1N | 0.000 |

C15H24FN3O3S (±0.04 eV)

| isomer | ΔH relative to the lowest isomer listed (eV) |
| --- | --- |
| CC(C)(CS(=O)(=O)Nc1nnccc1CCO)[C@@H]1CCC[C@@H]1F | 0.521 |
| O[C@@H](S[C@@H]1CCCOC1)[C@@H]1NC[C@H]([C@@H](O)c2ncc[nH]2)C[C@H]1F | 0.000 |

C9H7F3N2O3 (±0.012 eV)

| isomer | ΔH relative to the lowest isomer listed (eV) |
| --- | --- |
| O=[N+]([O-])c1ccc(C/C(=N/O)C(F)(F)F)cc1 | 0.114 |
| O=[N+]([O-])c1ccc(C/C(=N\O)C(F)(F)F)cc1 | 0.000 |

C17H31N3OS (±0.014 eV)

| isomer | ΔH relative to the lowest isomer listed (eV) |
| --- | --- |
| CCO[C@@]1(C(C)C)C[C@@H](N[C@H]2CNCCCS2)CC[C@@H]1C#N | 0.351 |
| CCO[C@@]1(C(C)C)C[C@@H](N[C@@H]2CNCCCS2)CC[C@@H]1C#N | 0.105 |
| CCO[C@@]1(C(C)C)C[C@H](N[C@@H]2CNCCCS2)CC[C@H]1C#N | 0.074 |
| CCO[C@@]1(C(C)C)C[C@H](N[C@@H]2CNCCCS2)CC[C@@H]1C#N | 0.000 |